**Conformers, calculated (isolated molecules, atoms numbered as in the SMILES, hydrogens last, from a machine-learned potential, ±0.4 kJ/mol)**

**C[S@@](=O)CC=C=CC(N)=O**

conformer: shape | relative energy (kJ/mol)
1: C1-S2-C4-C5 -57°; S2-C4-C5-C6 -85°; C6-C7-C8-N9 -17°; C7-C8-N9-H18 -16°; hydrogen bond N9-H···O3 1.92 Å | 0.0
2: C1-S2-C4-C5 -173°; S2-C4-C5-C6 93°; C6-C7-C8-N9 16°; C7-C8-N9-H18 15°; hydrogen bond N9-H···O3 1.96 Å | 2.1
3: C1-S2-C4-C5 -175°; S2-C4-C5-C6 -15°; C6-C7-C8-N9 -26°; C7-C8-N9-H18 -19°; hydrogen bond N9-H···O3 1.96 Å | 10.0
4: C1-S2-C4-C5 -90°; S2-C4-C5-C6 73°; C6-C7-C8-N9 6°; C7-C8-N9-H18 -178°; hydrogen bond N9-H···O3 2.00 Å | 10.6
5: C1-S2-C4-C5 -64°; S2-C4-C5-C6 120°; C6-C7-C8-N9 1°; C7-C8-N9-H18 173° | 20.4

**O=C(/C=C/CO)c1ccccc1**

1: O1-C2-C3-C4 -13°; C3-C4-C5-O6 -5°; C4-C5-O6-H17 -66°; O1-C2-C7-C8 164° | 0.0
2: O1-C2-C3-C4 -10°; C3-C4-C5-O6 1°; C4-C5-O6-H17 -178°; O1-C2-C7-C8 164° | 0.4
3: O1-C2-C3-C4 11°; C3-C4-C5-O6 126°; C4-C5-O6-H17 -57°; O1-C2-C7-C8 15° | 3.9
4: O1-C2-C3-C4 150°; C3-C4-C5-O6 0°; C4-C5-O6-H17 65°; O1-C2-C7-C8 147° | 4.7
5: O1-C2-C3-C4 152°; C3-C4-C5-O6 -5°; C4-C5-O6-H17 -65°; O1-C2-C7-C8 146° | 5.7

**O=C(/C=C\CO)c1ccccc1**

1: O1-C2-C3-C4 -25°; C3-C4-C5-O6 76°; C4-C5-O6-H17 -70°; O1-C2-C7-C8 165°; hydrogen bond O6-H···O1 2.00 Å | 0.0
2: O1-C2-C3-C4 11°; C3-C4-C5-O6 41°; C4-C5-O6-H17 -65°; O1-C2-C7-C8 18°; hydrogen bond O6-H···O1 1.84 Å | 3.8
3: O1-C2-C3-C4 -10°; C3-C4-C5-O6 -171°; C4-C5-O6-H17 180°; O1-C2-C7-C8 163° | 6.0
4: O1-C2-C3-C4 21°; C3-C4-C5-O6 156°; C4-C5-O6-H17 -72°; O1-C2-C7-C8 -166° | 8.2

**C#C[C@@H](CC(=O)c1ccn[nH]1)[C@@H]1C[C@H](C#N)[C@@H]1C(F)(F)F**

1: C2-C3-C4-C5 63°; C3-C4-C5-O6 77°; C4-C5-C7-C8 0°; C2-C3-C12-C13 -178°; C14-C17-C18-F19 -169° | 0.0
2: C2-C3-C4-C5 -160°; C3-C4-C5-O6 17°; C4-C5-C7-C8 1°; C2-C3-C12-C13 179°; C14-C17-C18-F19 71° | 2.5
3: C2-C3-C4-C5 -170°; C3-C4-C5-O6 -110°; C4-C5-C7-C8 5°; C2-C3-C12-C13 178°; C14-C17-C18-F19 -49° | 3.3
4: C2-C3-C4-C5 61°; C3-C4-C5-O6 20°; C4-C5-C7-C8 1°; C2-C3-C12-C13 -176°; C14-C17-C18-F19 71° | 3.4
5: C2-C3-C4-C5 -68°; C3-C4-C5-O6 -31°; C4-C5-C7-C8 -3°; C2-C3-C12-C13 -180°; C14-C17-C18-F19 -49° | 3.7

**C#C[C@@H](CC(=O)c1ccn[nH]1)[C@H]1C[C@@H](C#N)[C@@H]1C(F)(F)F**

1: C2-C3-C4-C5 -169°; C3-C4-C5-O6 11°; C4-C5-C7-C8 1°; C2-C3-C12-C13 -56°; C14-C17-C18-F19 69° | 0.0
2: C2-C3-C4-C5 -154°; C3-C4-C5-O6 8°; C4-C5-C7-C8 1°; C2-C3-C12-C13 65°; C14-C17-C18-F19 69° | 1.1
3: C2-C3-C4-C5 -174°; C3-C4-C5-O6 -96°; C4-C5-C7-C8 4°; C2-C3-C12-C13 -56°; C14-C17-C18-F19 -170° | 2.4
4: C2-C3-C4-C5 -69°; C3-C4-C5-O6 -24°; C4-C5-C7-C8 -4°; C2-C3-C12-C13 -56°; C14-C17-C18-F19 -170° | 4.1
5: C2-C3-C4-C5 64°; C3-C4-C5-O6 81°; C4-C5-C7-C8 -1°; C2-C3-C12-C13 -45°; C14-C17-C18-F19 -51° | 5.3

**CC#C[C@@H](NCOC)C(=O)O**

1: C3-C4-N5-C6 35°; C4-N5-C6-O7 66°; N5-C6-O7-C8 -168°; C3-C4-C9-O10 98°; C4-C9-O11-H22 0°; hydrogen bond O11-H···O7 1.70 Å | 0.0
2: C3-C4-N5-C6 -155°; C4-N5-C6-O7 64°; N5-C6-O7-C8 -176°; C3-C4-C9-O10 83°; C4-C9-O11-H22 -5°; hydrogen bond O11-H···N5 1.97 Å | 0.0
3: C3-C4-N5-C6 -158°; C4-N5-C6-O7 -55°; N5-C6-O7-C8 176°; C3-C4-C9-O10 -87°; C4-C9-O11-H22 -177° | 3.6
4: C3-C4-N5-C6 -80°; C4-N5-C6-O7 -73°; N5-C6-O7-C8 -71°; C3-C4-C9-O10 37°; C4-C9-O11-H22 5°; hydrogen bond O11-H···N5 1.92 Å | 4.4
5: C3-C4-N5-C6 -64°; C4-N5-C6-O7 -74°; N5-C6-O7-C8 -68°; C3-C4-C9-O10 105°; C4-C9-O11-H22 180° | 6.5